# Bond strengths (computed, isolated molecules, 298.15 K, machine-learned potential, ±0.6 kcal/mol)

## CC(=O)OCOC(=O)c1cccc(S)c1

bond	radicals formed	bond dissociation enthalpy (kcal/mol)
C-C	[CH3] (methyl radical) + O=[C]OCOC(=O)c1cccc(S)c1	95.5
C-O	C[C]=O (acetyl radical) + [O]COC(=O)c1cccc(S)c1	96.8
C-O	CC([O])=O + [CH2]OC(=O)c1cccc(S)c1	89.6
C-O	[CH2]OC(C)=O + [O]C(=O)c1cccc(S)c1	90.5
C-O	CC(=O)OC[O] + O=[C]c1cccc(S)c1	97.1
C-C	CC(=O)OCO[C]=O + Sc1c[c]ccc1	107.9
C-S	CC(=O)OCOC(=O)c1c[c]ccc1 + [SH] (sulfanyl radical)	87.9
C-H	[CH2]C(=O)OCOC(=O)c1cccc(S)c1 + [H] (hydrogen atom)	98.5
C-H	CC(=O)O[CH]OC(=O)c1cccc(S)c1 + [H] (hydrogen atom)	100.8
C-H	CC(=O)OCOC(=O)c1[c]ccc(S)c1 + [H] (hydrogen atom)	114.8
C-H	CC(=O)OCOC(=O)c1c[c]cc(S)c1 + [H] (hydrogen atom)	113.1
C-H	CC(=O)OCOC(=O)c1cc[c]c(S)c1 + [H] (hydrogen atom)	113.5
S-H	CC(=O)OCOC(=O)c1cccc([S])c1 + [H] (hydrogen atom)	81.3
C-H	CC(=O)OCOC(=O)c1[c]c(S)ccc1 + [H] (hydrogen atom)	114.1

## CC(=O)OCOC(=O)c1ccccc1

bond	radicals formed	bond dissociation enthalpy (kcal/mol)
C-C	[CH3] (methyl radical) + O=[C]OCOC(=O)c1ccccc1	95.0
C-O	C[C]=O (acetyl radical) + [O]COC(=O)c1ccccc1	96.8
C-O	CC([O])=O + [CH2]OC(=O)c1ccccc1	89.6
C-O	[CH2]OC(C)=O + [O]C(=O)c1ccccc1	90.2
C-O	CC(=O)OC[O] + O=[C]c1ccccc1	97.0
C-C	CC(=O)OCO[C]=O + [c]1ccccc1 (phenyl radical)	108.1
C-H	[CH2]C(=O)OCOC(=O)c1ccccc1 + [H] (hydrogen atom)	98.5
C-H	CC(=O)O[CH]OC(=O)c1ccccc1 + [H] (hydrogen atom)	100.7
C-H	CC(=O)OCOC(=O)c1[c]cccc1 + [H] (hydrogen atom)	114.8
C-H	CC(=O)OCOC(=O)c1c[c]ccc1 + [H] (hydrogen atom)	113.1
C-H	CC(=O)OCOC(=O)c1cc[c]cc1 + [H] (hydrogen atom)	112.8